Calculated geometry (gas phase, Å, at the energy minimum):

29
C9H16O4
H -1.89 1.44 1.29
H -0.37 1.60 -1.44
C -1.44 1.41 -1.43
C -1.08 -1.02 -0.98
C -3.27 -0.04 -0.53
H 2.20 0.27 2.31
H -3.83 0.84 -0.21
H -1.37 -1.25 -2.01
H -1.94 2.32 -1.09
O 3.30 -1.75 0.70
H 2.77 1.91 1.84
C 2.88 0.84 1.67
C 1.08 -1.38 -0.08
O 0.35 -0.83 -1.04
C -1.34 0.58 0.93
O 0.69 -2.12 0.78
H -3.61 -0.29 -1.53
C -1.77 0.25 -0.50
H 2.88 -1.03 -1.19
H -1.52 -0.26 1.60
H -1.77 1.20 -2.45
H -3.53 -0.86 0.14
O 2.42 1.39 -0.61
C 2.61 0.54 0.23
H -0.27 0.82 0.97
H -1.30 -1.87 -0.34
H 3.89 0.52 1.92
C 2.54 -0.95 -0.16
H 2.68 -2.28 1.20

Structure: CC(=O)[C@@H](O)C(=O)OCC(C)(C)C

28
C11H16S
H 0.63 -0.22 2.83
H -2.41 -1.81 1.54
H 0.52 -2.51 1.76
H 1.46 1.94 -2.92
S -2.60 0.66 -2.08
C -1.02 -0.13 -0.20
H -2.30 -0.19 2.26
H -0.45 -2.77 0.30
C 2.03 1.36 -2.22
H 2.86 1.69 -0.18
C 0.36 0.21 1.87
H -0.15 1.16 2.05
H 1.28 0.42 1.32
H -0.56 1.25 -3.24
C -0.18 0.39 -1.26
C 1.97 1.77 -0.77
H 1.82 -0.41 -0.96
C 1.30 0.49 -1.24
C -0.55 -0.75 1.10
H -1.37 -1.52 2.94
H 2.97 0.99 -2.60
C 0.20 -2.06 0.82
H 1.08 -1.90 0.20
H 1.31 2.58 -0.52
C -2.35 -0.04 -0.54
C -1.74 -1.08 2.01
C -0.93 0.84 -2.32
H -3.20 -0.34 0.05

Structure: CC(C)(C)c1cscc1C1CC1

52
C15H30N6Si
H 3.50 2.02 -0.02
N 2.95 1.40 -0.58
C -3.18 1.69 -1.07
N 3.85 -1.81 0.59
H 0.60 2.15 2.09
H -2.90 1.19 2.24
C -1.82 1.32 2.35
H -5.29 1.70 -0.66
N 2.11 -0.85 -0.49
H 0.94 -3.48 2.33
H -2.53 1.73 -1.95
C -1.15 1.54 1.00
C 0.97 -3.84 -1.65
H 0.32 -2.99 -1.85
H -0.40 4.25 -0.86
C 3.04 -4.99 0.34
H -0.85 0.41 -0.82
H 3.58 -4.79 1.27
H 0.87 0.72 1.11
N -2.92 0.47 -0.30
H 0.38 -4.75 -1.70
C -0.46 3.18 -0.65
C 3.01 0.08 -0.23
H 1.72 -3.87 -2.45
H 3.77 -5.03 -0.47
N 4.06 -0.47 0.42
H -0.09 -4.55 1.37
H 2.56 -5.96 0.42
H -3.60 2.91 0.46
H -0.22 -2.80 1.19
H 1.42 3.44 0.41
C 0.37 1.69 1.13
H -1.64 2.18 3.01
H -1.58 3.64 1.11
H 1.93 2.67 -1.86
C 2.67 -2.00 0.03
C 0.48 -3.62 1.35
C 1.70 1.95 -1.08
C -1.51 0.38 0.06
H 4.92 -0.05 0.70
H -1.32 -0.56 0.56
H -0.65 2.68 -1.60
C 0.83 2.62 -0.02
H -4.82 2.60 -2.11
Si 1.79 -3.65 0.01
C -1.58 2.86 0.34
H -4.85 0.83 -2.13
H -3.18 -0.34 -0.85
H 1.16 1.12 -1.54
C -4.62 1.71 -1.52
N -2.90 2.87 -0.27
H -1.42 0.43 2.84

Structure: C[C@@H]1NC[C@@]2(C)C[C@@H](CNc3nc([Si](C)(C)C)n[nH]3)C[C@H]2N1